Calculated bonds broken and formed (gas phase, 298.15 K, bond dissociation enthalpies in kcal/mol, from a machine-learned potential, ±0.5 kcal/mol):

CCNCc1cocn1 + C (methane) -> CCNCC + c1cocn1
Broken: C-C in CCNCc1cocn1 103.4, C-H in C (methane) 104.7
Formed: C-C in CCNCC 82.2, C-H in c1cocn1 119.2
ΔH = 208.1 - 201.4 = 6.7 kcal/mol